**Conformers (computed, gas phase, atoms numbered as in the SMILES, hydrogens last, machine-learned potential, ±0.4 kJ/mol)**

**C[C@@H]1CO[C@@H](C(F)F)[C@H](Cl)C1**

| conformer | shape | relative energy (kJ/mol) |
| --- | --- | --- |
| 1 | O4-C5-C6-F7 -58°; C1 on C2 equatorial; C6 on C5 equatorial; Cl10 on C9 equatorial | 0.0 |
| 2 | O4-C5-C6-F7 83°; C1 on C2 equatorial; C6 on C5 equatorial; Cl10 on C9 equatorial | 3.6 |
| 3 | O4-C5-C6-F7 -62°; C1 on C2 equatorial; C6 on C5 equatorial; Cl10 on C9 equatorial | 8.9 |
| 4 | O4-C5-C6-F7 73° | 21.0 |
| 5 | O4-C5-C6-F7 -180° | 26.9 |

**C[C@@H]1CO[C@H](C(F)F)[C@H](Cl)C1**

| conformer | shape | relative energy (kJ/mol) |
| --- | --- | --- |
| 1 | O4-C5-C6-F7 68°; C1 on C2 axial; C6 on C5 equatorial; Cl10 on C9 axial | 0.0 |
| 2 | O4-C5-C6-F7 151°; C1 on C2 equatorial; C6 on C5 axial; Cl10 on C9 equatorial | 8.5 |
| 3 | O4-C5-C6-F7 143°; C1 on C2 equatorial; C6 on C5 axial; Cl10 on C9 equatorial | 10.3 |
| 4 | O4-C5-C6-F7 66° | 14.6 |
| 5 | O4-C5-C6-F7 177° | 19.3 |

**CN(C)[C@@H](CC=O)CC(N)=O**

| conformer | shape | relative energy (kJ/mol) |
| --- | --- | --- |
| 1 | C1-N2-C4-C5 -64°; N2-C4-C5-C6 -160°; C4-C5-C6-O7 -1°; N2-C4-C8-C9 95°; C4-C8-C9-N10 67°; hydrogen bond N10-H···O7 2.12 Å | 0.0 |
| 2 | C1-N2-C4-C5 74°; N2-C4-C5-C6 -156°; C4-C5-C6-O7 7°; N2-C4-C8-C9 65°; C4-C8-C9-N10 -34°; hydrogen bond N10-H···N2 2.02 Å | 0.2 |
| 3 | C1-N2-C4-C5 69°; N2-C4-C5-C6 72°; C4-C5-C6-O7 69°; N2-C4-C8-C9 166°; C4-C8-C9-N10 110°; hydrogen bond N10-H···O7 2.15 Å | 1.6 |
| 4 | C1-N2-C4-C5 -66°; N2-C4-C5-C6 -47°; C4-C5-C6-O7 131°; N2-C4-C8-C9 168°; C4-C8-C9-N10 144° | 2.2 |
| 5 | C1-N2-C4-C5 50°; N2-C4-C5-C6 55°; C4-C5-C6-O7 -106°; N2-C4-C8-C9 -61°; C4-C8-C9-N10 46°; hydrogen bond N10-H···N2 2.02 Å | 3.1 |